## Bond dissociation enthalpies, computed (gas phase, 298.15 K, machine-learned potential, ±1.9 kJ/mol)

### C=CC(C=C)SC#N

bond	radicals formed	bond dissociation enthalpy (kJ/mol)
C-S	C=C[CH]C=C + N#C[S]	194.1
C-H	C=C[C](C=C)SC#N + hydrogen atom, [H]	322.9
C-C	vinyl radical, [CH]=C + C=C[CH]SC#N	354.2
C-S	C=CC([S])C=C + [C]#N	425.7
C-H	C=[C]C(C=C)SC#N + hydrogen atom, [H]	450.5
C-H	[CH]=CC(C=C)SC#N + hydrogen atom, [H]	467.2

### C=CC(C=O)SC#N

bond	radicals formed	bond dissociation enthalpy (kJ/mol)
C-S	C=C[CH]C=O + N#C[S]	200.1
C-C	C=C[CH]SC#N + formyl radical, [CH]=O	268.9
C-H	C=C[C](C=O)SC#N + hydrogen atom, [H]	324.6
C-C	vinyl radical, [CH]=C + N#CS[CH]C=O	358.9
C-H	C=CC([C]=O)SC#N + hydrogen atom, [H]	373.7
C-S	C=CC([S])C=O + [C]#N	417.5
C-H	C=[C]C(C=O)SC#N + hydrogen atom, [H]	457.2
C-H	[CH]=CC(C=O)SC#N + hydrogen atom, [H]	470.4

### C=CC(CC#N)SC#N

bond	radicals formed	bond dissociation enthalpy (kJ/mol)
C-S	C=C[CH]CC#N + N#C[S]	232.5
C-C	C=C[CH]SC#N + [CH2]C#N	274.3
C-H	C=C[C](CC#N)SC#N + hydrogen atom, [H]	354.7
C-H	C=CC([CH]C#N)SC#N + hydrogen atom, [H]	390.3
C-C	vinyl radical, [CH]=C + N#CC[CH]SC#N	408.2
C-S	C=CC([S])CC#N + [C]#N	424.5
C-H	C=[C]C(CC#N)SC#N + hydrogen atom, [H]	460.7
C-H	[CH]=CC(CC#N)SC#N + hydrogen atom, [H]	465.2
C-C	[CH2]C(C=C)SC#N + [C]#N	492.3